**Heats of reaction, calculated (gas phase, 298.15 K, machine-learned potential, ±0.04 eV)**

{"reaction": "CC(=O)c1ccc2ccc(C(=O)O)nc2c1 + NO (hydroxylamine) = CC(=NO)c1ccc2ccc(C(=O)O)nc2c1 + O (water)", "type": "oxime formation", "reaction_enthalpy_ev": -0.480, "gibbs_energy_of_reaction_ev": -0.409, "log10_k": 6.9}
{"reaction": "Nc1ccc(C2CCC2=O)cc1 + O (water) = Nc1ccc(C2CCC2(O)O)cc1", "type": "hydration of the carbonyl group", "reaction_enthalpy_ev": -0.288, "gibbs_energy_of_reaction_ev": 0.233, "log10_k": -3.9}
{"reaction": "CN(CCCc1ccc2ccccc2c1)C1CCC(O)C1 + ClCl (chlorine) = CN(CCCc1ccc2c(Cl)cccc2c1)C1CCC(O)C1 + Cl (hydrogen chloride)", "type": "chlorination of the aromatic ring", "reaction_enthalpy_ev": -1.237, "gibbs_energy_of_reaction_ev": -1.213, "log10_k": 20.5}
{"reaction": "O=[N+]([O-])c1ccc(C2C=CCC2)cc1 + ClCl (chlorine) = O=[N+]([O-])c1ccc(C2C=CCC2)cc1Cl + Cl (hydrogen chloride)", "type": "chlorination of the aromatic ring", "reaction_enthalpy_ev": -0.969, "gibbs_energy_of_reaction_ev": -0.945, "log10_k": 16.0}